Conformers of CC[C@]12NCS[C@]1(C(C)=O)C[C@@H](N(C)C)[C@@H]2CCO, computed (gas phase, atoms numbered as in the SMILES, hydrogens last, machine-learned potential, ±0.1 kcal/mol)

conformer	shape	relative energy (kcal/mol)
1	C1-C2-C3-N4 -38°; S6-C7-C8-C9 -82°; C11-C12-N13-C14 -72°; C12-C16-C17-C18 163°; C16-C17-C18-O19 74°; hydrogen bond N4-H···O10 1.99 Å; hydrogen bond O19-H···N4 2.00 Å	0.00
2	C1-C2-C3-N4 176°; S6-C7-C8-C9 -81°; C11-C12-N13-C14 168°; C12-C16-C17-C18 168°; C16-C17-C18-O19 73°; hydrogen bond N4-H···O10 1.95 Å; hydrogen bond O19-H···N4 1.97 Å	2.69
3	C1-C2-C3-N4 -40°; S6-C7-C8-C9 -81°; C11-C12-N13-C14 168°; C12-C16-C17-C18 168°; C16-C17-C18-O19 -178°; hydrogen bond N4-H···O10 2.03 Å	2.72
4	C1-C2-C3-N4 -39°; S6-C7-C8-C9 -78°; C11-C12-N13-C14 156°; C12-C16-C17-C18 65°; C16-C17-C18-O19 -73°; hydrogen bond N4-H···O10 2.04 Å	5.98
5	C1-C2-C3-N4 -42°; S6-C7-C8-C9 -82°; C11-C12-N13-C14 -73°; C12-C16-C17-C18 -35°; C16-C17-C18-O19 -180°; hydrogen bond N4-H···O10 2.03 Å	6.43